Calculated electron affinities of radicals (gas phase, 298.15 K, from a machine-learned potential, ±0.03 eV)

{"radical": "CC(C)(C)c1c[nH]c2cc([O])ccc12", "anion": "CC(C)(C)c1c[nH]c2cc([O-])ccc12", "electron_affinity_ev": 2.007}
{"radical": "CC(C)(C)C1=C[N]c2cc(O)ccc21", "anion": "CC(C)(C)c1c[n-]c2cc(O)ccc12", "electron_affinity_ev": 2.313}